## Tautomers (calculated, gas phase, 298.15 K, ±1.5 to 4 kJ/mol)

tautomer A: tautomer B | ΔH (A to B) (kJ/mol) | ΔG (A to B) (kJ/mol)
- CN(C)C(N)=C(O)NCS(C)(=O)=O: CN(C)C(N)C(=O)NCS(C)(=O)=O | -103.0 | -103.0
- CN(C)C(=N)C(O)NCS(C)(=O)=O: CN(C)C(N)C(=O)NCS(C)(=O)=O | -59.6 | -60.3
- CN(C)C(N)C(O)=NCS(C)(=O)=O: CN(C)C(N)C(=O)NCS(C)(=O)=O | -48.3 | -49.9
- CN=C1Cc2ccc(CCN3CCCCC3CN)cc2N1: CNc1cc2ccc(CCN3CCCCC3CN)cc2[nH]1 | -4.5 | 0.2
- CNC1=Nc2cc(CCN3CCCCC3CN)ccc2C1: CNc1cc2ccc(CCN3CCCCC3CN)cc2[nH]1 | 7.8 | 12.2
- CSC=C(O)NCS: CSCC(=O)NCS | -83.2 | -83.0
- CSCC(O)=NCS: CSCC(=O)NCS | -61.8 | -61.6
- COC(O)=C(O)C#N: COC(=O)C(O)C#N | -84.3 | -83.9
- COC(O)C(=O)C#N: COC(=O)C(O)C#N | -76.5 | -75.1